Bond lengths and angles (calculated, isolated molecules, atoms numbered as in the SMILES, hydrogens last):

C#C[C@@]1(SC)CS[C@]1(OC#N)S(=O)(=O)[C@](F)(CCC=O)C(C)=O:

| bond | length (Å) |
| --- | --- |
| C1#C2 | 1.204 |
| C2-C3 | 1.453 |
| C3-S4 | 1.811 |
| S4-C5 | 1.799 |
| C3-C6 | 1.546 |
| C6-S7 | 1.829 |
| S7-C8 | 1.799 |
| C8-O9 | 1.435 |
| O9-C10 | 1.300 |
| C10#N11 | 1.159 |
| C8-S12 | 1.836 |
| S12=O13 | 1.428 |
| S12=O14 | 1.432 |
| S12-C15 | 1.837 |
| C15-F16 | 1.367 |
| C15-C17 | 1.531 |
| C17-C18 | 1.520 |
| C18-C19 | 1.502 |
| C19=O20 | 1.207 |
| C15-C21 | 1.551 |
| C21-C22 | 1.501 |
| C21=O23 | 1.203 |
| C8-C3 | 1.578 |
| C1-H24 | 1.063 |
| C5-H25 | 1.087 |
| C5-H26 | 1.086 |
| C5-H27 | 1.088 |
| C6-H28 | 1.084 |
| C6-H29 | 1.087 |
| C17-H30 | 1.091 |
| C17-H31 | 1.090 |
| C18-H32 | 1.091 |
| C18-H33 | 1.092 |
| C19-H34 | 1.103 |
| C22-H35 | 1.089 |
| C22-H36 | 1.087 |
| C22-H37 | 1.086 |

| angle | value (degrees) |
| --- | --- |
| C1-C2-C3 | 179.0 |
| C2-C3-S4 | 111.5 |
| C2-C3-C6 | 111.5 |
| C2-C3-C8 | 108.7 |
| S4-C3-C6 | 109.7 |
| S4-C3-C8 | 120.3 |
| C6-C3-C8 | 93.8 |
| C3-S4-C5 | 102.1 |
| C3-C6-S7 | 92.2 |
| C6-S7-C8 | 77.9 |
| S7-C8-O9 | 118.5 |
| S7-C8-S12 | 114.9 |
| S7-C8-C3 | 92.3 |
| O9-C8-S12 | 101.5 |

CC(=O)c1ncccc1NN:

| bond | length (Å) |
| --- | --- |
| C1-C2 | 1.502 |
| C2=O3 | 1.227 |
| C2-C4 | 1.481 |
| C4:N5 | 1.344 |
| N5:C6 | 1.322 |
| C6:C7 | 1.398 |
| C7:C8 | 1.376 |
| C8:C9 | 1.407 |
| C9-N10 | 1.364 |
| N10-N11 | 1.404 |
| C9:C4 | 1.416 |
| C1-H12 | 1.085 |
| C1-H13 | 1.088 |
| C1-H14 | 1.088 |
| C6-H15 | 1.082 |
| C7-H16 | 1.081 |
| C8-H17 | 1.078 |
| N10-H18 | 1.011 |
| N11-H19 | 1.013 |
| N11-H20 | 1.010 |

| angle | value (degrees) |
| --- | --- |
| C1-C2-O3 | 120.7 |
| C1-C2-C4 | 117.7 |
| O3-C2-C4 | 121.6 |
| C2-C4-N5 | 115.2 |
| C2-C4-C9 | 122.1 |
| N5-C4-C9 | 122.6 |
| C4-N5-C6 | 119.2 |
| N5-C6-C7 | 122.3 |
| C6-C7-C8 | 119.6 |
| C7-C8-C9 | 119.2 |
| C8-C9-N10 | 121.4 |
| C8-C9-C4 | 117.2 |
| N10-C9-C4 | 121.4 |
| C9-N10-N11 | 118.7 |

CC(C)(CN)CS(C)(=O)=O:

| bond | length (Å) |
| --- | --- |
| C1-C2 | 1.526 |
| C2-C3 | 1.528 |
| C2-C4 | 1.535 |
| C4-N5 | 1.461 |
| C2-C6 | 1.538 |
| C6-S7 | 1.781 |
| S7-C8 | 1.768 |
| S7=O9 | 1.439 |
| S7=O10 | 1.435 |
| C1-H11 | 1.087 |
| C1-H12 | 1.091 |
| C1-H13 | 1.091 |
| C3-H14 | 1.091 |
| C3-H15 | 1.089 |
| C3-H16 | 1.091 |
| C4-H17 | 1.094 |
| C4-H18 | 1.092 |
| N5-H19 | 1.009 |
| N5-H20 | 1.012 |
| C6-H21 | 1.092 |
| C6-H22 | 1.091 |
| C8-H23 | 1.086 |
| C8-H24 | 1.086 |
| C8-H25 | 1.088 |

| angle | value (degrees) |
| --- | --- |
| C1-C2-C3 | 109.4 |
| C1-C2-C4 | 109.1 |
| C1-C2-C6 | 111.7 |
| C3-C2-C4 | 109.3 |
| C3-C2-C6 | 105.8 |
| C4-C2-C6 | 111.5 |
| C2-C4-N5 | 112.1 |
| C2-C6-S7 | 117.1 |
| C6-S7-C8 | 102.2 |
| C6-S7-O9 | 108.9 |
| C6-S7-O10 | 110.2 |
| C8-S7-O9 | 107.3 |
| C8-S7-O10 | 107.8 |
| O9-S7-O10 | 119.2 |

O=S(=O)(NC[C@@H](Cl)O[C@H](O)c1nc(S)cs1)c1nn[nH]n1:

| bond | length (Å) |
| --- | --- |
| O1=S2 | 1.418 |
| S2=O3 | 1.421 |
| S2-N4 | 1.605 |
| N4-C5 | 1.452 |
| C5-C6 | 1.515 |
| C6-Cl7 | 1.796 |
| C6-O8 | 1.393 |
| O8-C9 | 1.429 |
| C9-O10 | 1.374 |
| C9-C11 | 1.512 |
| C11:N12 | 1.304 |
| N12:C13 | 1.373 |
| C13-S14 | 1.758 |
| C13:C15 | 1.365 |
| C15:S16 | 1.712 |
| S2-C17 | 1.774 |
| C17:N18 | 1.350 |
| N18:N19 | 1.311 |
| N19:N20 | 1.318 |
| N20:N21 | 1.319 |
| S16:C11 | 1.713 |
| N21:C17 | 1.328 |
| N4-H22 | 1.008 |
| C5-H23 | 1.089 |
| C5-H24 | 1.086 |
| C6-H25 | 1.088 |
| C9-H26 | 1.087 |
| O10-H27 | 0.965 |
| S14-H28 | 1.337 |
| C15-H29 | 1.077 |
| N20-H30 | 1.011 |

| angle | value (degrees) |
| --- | --- |
| O1-S2-O3 | 123.6 |
| O1-S2-N4 | 107.1 |
| O1-S2-C17 | 105.8 |
| O3-S2-N4 | 107.9 |
| O3-S2-C17 | 105.0 |
| N4-S2-C17 | 106.2 |
| S2-N4-C5 | 124.8 |
| N4-C5-C6 | 110.7 |
| C5-C6-Cl7 | 107.6 |
| C5-C6-O8 | 107.1 |
| Cl7-C6-O8 | 112.3 |
| C6-O8-C9 | 117.2 |
| O8-C9-O10 | 113.8 |
| O8-C9-C11 | 110.0 |

COC(=O)c1ccccc1/N=C/[C@@]12CCC[C@@H](C)[C@@]1(CP(C)C)N2:

| bond | length (Å) |
| --- | --- |
| C1-O2 | 1.430 |
| O2-C3 | 1.348 |
| C3=O4 | 1.206 |
| C3-C5 | 1.486 |
| C5:C6 | 1.396 |
| C6:C7 | 1.387 |
| C7:C8 | 1.390 |
| C8:C9 | 1.388 |
| C9:C10 | 1.397 |
| C10-N11 | 1.400 |
| N11=C12 | 1.273 |
| C12-C13 | 1.485 |
| C13-C14 | 1.515 |
| C14-C15 | 1.579 |
| C15-C16 | 1.570 |
| C16-C17 | 1.576 |
| C17-C18 | 1.518 |
| C17-C19 | 1.515 |
| C19-C20 | 1.523 |
| C20-P21 | 1.856 |
| P21-C22 | 1.837 |
| P21-C23 | 1.837 |
| C19-N24 | 1.461 |
| C10:C5 | 1.406 |
| C19-C13 | 1.510 |
| N24-C13 | 1.495 |
| C1-H25 | 1.084 |
| C1-H26 | 1.087 |
| C1-H27 | 1.087 |
| C6-H28 | 1.079 |
| C7-H29 | 1.080 |
| C8-H30 | 1.081 |
| C9-H31 | 1.081 |
| C12-H32 | 1.092 |
| C14-H33 | 1.086 |
| C14-H34 | 1.087 |
| C15-H35 | 1.091 |
| C15-H36 | 1.089 |
| C16-H37 | 1.091 |
| C16-H38 | 1.089 |
| C17-H39 | 1.092 |
| C18-H40 | 1.088 |
| C18-H41 | 1.091 |
| C18-H42 | 1.090 |
| C20-H43 | 1.091 |
| C20-H44 | 1.093 |
| C22-H45 | 1.089 |
| C22-H46 | 1.089 |
| C22-H47 | 1.092 |
| C23-H48 | 1.089 |
| C23-H49 | 1.093 |
| C23-H50 | 1.090 |
| N24-H51 | 1.014 |

| angle | value (degrees) |
| --- | --- |
| C1-O2-C3 | 114.0 |
| O2-C3-O4 | 122.7 |
| O2-C3-C5 | 111.6 |
| O4-C3-C5 | 125.7 |
| C3-C5-C6 | 120.1 |
| C3-C5-C10 | 120.4 |
| C6-C5-C10 | 119.5 |
| C5-C6-C7 | 121.0 |
| C6-C7-C8 | 119.4 |
| C7-C8-C9 | 120.2 |
| C8-C9-C10 | 120.8 |
| C9-C10-N11 | 120.1 |
| C9-C10-C5 | 119.0 |
| N11-C10-C5 | 120.8 |

COC(=O)c1ccccc1/N=C/[C@@]12CCC[C@H](C)[C@@]1(CP(C)C)N2:

| bond | length (Å) |
| --- | --- |
| C1-O2 | 1.431 |
| O2-C3 | 1.344 |
| C3=O4 | 1.207 |
| C3-C5 | 1.485 |
| C5:C6 | 1.395 |
| C6:C7 | 1.388 |
| C7:C8 | 1.390 |
| C8:C9 | 1.388 |
| C9:C10 | 1.397 |
| C10-N11 | 1.403 |
| N11=C12 | 1.275 |
| C12-C13 | 1.486 |
| C13-C14 | 1.511 |
| C14-C15 | 1.570 |
| C15-C16 | 1.570 |
| C16-C17 | 1.568 |
| C17-C18 | 1.521 |
| C17-C19 | 1.519 |
| C19-C20 | 1.526 |
| C20-P21 | 1.852 |
| P21-C22 | 1.835 |
| P21-C23 | 1.844 |
| C19-N24 | 1.469 |
| C10:C5 | 1.404 |
| C19-C13 | 1.514 |
| N24-C13 | 1.477 |
| C1-H25 | 1.087 |
| C1-H26 | 1.087 |
| C1-H27 | 1.084 |
| C6-H28 | 1.080 |
| C7-H29 | 1.080 |
| C8-H30 | 1.081 |
| C9-H31 | 1.081 |
| C12-H32 | 1.093 |
| C14-H33 | 1.085 |
| C14-H34 | 1.092 |
| C15-H35 | 1.091 |
| C15-H36 | 1.091 |
| C16-H37 | 1.092 |
| C16-H38 | 1.091 |
| C17-H39 | 1.087 |
| C18-H40 | 1.090 |
| C18-H41 | 1.091 |
| C18-H42 | 1.090 |
| C20-H43 | 1.095 |
| C20-H44 | 1.091 |
| C22-H45 | 1.090 |
| C22-H46 | 1.092 |
| C22-H47 | 1.087 |
| C23-H48 | 1.090 |
| C23-H49 | 1.092 |
| C23-H50 | 1.090 |
| N24-H51 | 1.021 |

| angle | value (degrees) |
| --- | --- |
| C1-O2-C3 | 114.2 |
| O2-C3-O4 | 122.9 |
| O2-C3-C5 | 111.6 |
| O4-C3-C5 | 125.4 |
| C3-C5-C6 | 119.7 |
| C3-C5-C10 | 120.5 |
| C6-C5-C10 | 119.7 |
| C5-C6-C7 | 120.9 |
| C6-C7-C8 | 119.4 |
| C7-C8-C9 | 120.2 |
| C8-C9-C10 | 120.8 |
| C9-C10-N11 | 120.2 |
| C9-C10-C5 | 118.9 |
| N11-C10-C5 | 120.6 |